Electron affinities of radicals (computed, gas phase, 298.15 K, ±0.5 kcal/mol):

| radical | anion | electron affinity (kcal/mol) |
| --- | --- | --- |
| C=COC([CH]C#N)C=C | C=COC(C=C)[CH-]C#N | 49.7 |